**Conformers (calculated, isolated molecules, atoms numbered as in the SMILES, hydrogens last, ±0.4 kJ/mol)**

C=C[C@H](O/C=C\C(C)(C)C)c1ccccc1:

conformer,shape,relative energy (kJ/mol)
1,C1-C2-C3-O4 5°; C2-C3-O4-C5 77°; C3-O4-C5-C6 -175°; C5-C6-C7-C8 -62°; C2-C3-C11-C12 -123°,0.00
2,C1-C2-C3-O4 -120°; C2-C3-O4-C5 70°; C3-O4-C5-C6 -163°; C5-C6-C7-C8 59°; C2-C3-C11-C12 -43°,0.67
3,C1-C2-C3-O4 0°; C2-C3-O4-C5 168°; C3-O4-C5-C6 155°; C5-C6-C7-C8 -96°; C2-C3-C11-C12 67°,2.02
4,C1-C2-C3-O4 0°; C2-C3-O4-C5 171°; C3-O4-C5-C6 -176°; C5-C6-C7-C8 7°; C2-C3-C11-C12 67°,2.63
5,C1-C2-C3-O4 132°; C2-C3-O4-C5 169°; C3-O4-C5-C6 175°; C5-C6-C7-C8 -8°; C2-C3-C11-C12 83°,2.85

C[C@H](O[C@]12CCCCC[C@H]1CCC2)S(C)(=O)=O:

conformer,shape,relative energy (kJ/mol)
1,C1-C2-O3-C4 119°; C2-O3-C4-C5 -167°; C1-C2-S14-C15 69°,0.00
2,C1-C2-O3-C4 118°; C2-O3-C4-C5 -65°; C1-C2-S14-C15 67°,1.05
3,C1-C2-O3-C4 117°; C2-O3-C4-C5 -177°; C1-C2-S14-C15 72°,4.35
4,C1-C2-O3-C4 122°; C2-O3-C4-C5 70°; C1-C2-S14-C15 70°,6.23
5,C1-C2-O3-C4 136°; C2-O3-C4-C5 -50°; C1-C2-S14-C15 69°,11.13

C[C@H](O[C@]12CCCCC[C@@H]1CCC2)S(C)(=O)=O:

conformer,shape,relative energy (kJ/mol)
1,C1-C2-O3-C4 122°; C2-O3-C4-C5 -70°; C1-C2-S14-C15 67°,0.00
2,C1-C2-O3-C4 148°; C2-O3-C4-C5 -19°; C1-C2-S14-C15 70°,6.83
3,C1-C2-O3-C4 66°; C2-O3-C4-C5 -86°; C1-C2-S14-C15 178°,7.69
4,C1-C2-O3-C4 70°; C2-O3-C4-C5 -90°; C1-C2-S14-C15 176°,9.66
5,C1-C2-O3-C4 118°; C2-O3-C4-C5 -64°; C1-C2-S14-C15 -61°,10.59

C[C@H](O[C@@]12CCCCC[C@H]1CCC2)S(C)(=O)=O:

conformer,shape,relative energy (kJ/mol)
1,C1-C2-O3-C4 114°; C2-O3-C4-C5 65°; C1-C2-S14-C15 73°,0.00
2,C1-C2-O3-C4 102°; C2-O3-C4-C5 66°; C1-C2-S14-C15 73°,3.12
3,C1-C2-O3-C4 148°; C2-O3-C4-C5 114°; C1-C2-S14-C15 69°,4.82
4,C1-C2-O3-C4 89°; C2-O3-C4-C5 36°; C1-C2-S14-C15 72°,7.37

OCCC[SiH3]:

conformer,shape,relative energy (kJ/mol)
1,H6-O1-C2-C3 178°; O1-C2-C3-C4 -62°; C2-C3-C4-Si5 180°,0.00
2,H6-O1-C2-C3 68°; O1-C2-C3-C4 -63°; C2-C3-C4-Si5 -177°,0.67
3,H6-O1-C2-C3 62°; O1-C2-C3-C4 178°; C2-C3-C4-Si5 -179°,0.89
4,H6-O1-C2-C3 -179°; O1-C2-C3-C4 -180°; C2-C3-C4-Si5 -180°,0.90
5,H6-O1-C2-C3 176°; O1-C2-C3-C4 -60°; C2-C3-C4-Si5 -64°,1.89

C[C@H](NN)[C@H]1N[C@@H](Br)[C@H](F)C[C@H]1C(=O)[C@H]1CCCS[C@@H]1F:

conformer,shape,relative energy (kJ/mol)
1,C1-C2-N3-N4 64°; C2-N3-N4-H27 86°; C1-C2-C5-N6 150°; C11-C12-C13-O14 42°; C12-C13-C15-C16 -59°; C2 on C5 axial; Br8 on C7 axial; F10 on C9 axial; C13 on C12 equatorial; C13 on C15 equatorial; F21 on C20 equatorial,0.00
2,C1-C2-N3-N4 62°; C2-N3-N4-H27 146°; C1-C2-C5-N6 66°; C11-C12-C13-O14 15°; C12-C13-C15-C16 90°,26.59
3,C1-C2-N3-N4 61°; C2-N3-N4-H27 88°; C1-C2-C5-N6 64°; C11-C12-C13-O14 43°; C12-C13-C15-C16 175°; hydrogen bond N3-H···O14 2.10 Å,29.93
4,C1-C2-N3-N4 -47°; C2-N3-N4-H27 -152°; C1-C2-C5-N6 51°; C11-C12-C13-O14 -180°; C12-C13-C15-C16 145°; hydrogen bond N4-H···N6 2.21 Å,30.18
5,C1-C2-N3-N4 62°; C2-N3-N4-H27 92°; C1-C2-C5-N6 63°; C11-C12-C13-O14 36°; C12-C13-C15-C16 -44°; hydrogen bond N3-H···O14 2.13 Å,34.41